Computed conformers of c1ncc(CNc2nsc3c2CCC3)nn1 (isolated molecules, atoms numbered as in the SMILES, hydrogens last, ±0.4 kJ/mol)

| conformer | shape | ΔE (kJ/mol) |
| --- | --- | --- |
| 1 | C3-C4-C5-N6 106°; C4-C5-N6-C7 -67°; C5-N6-C7-N8 -18° | 0.0 |
| 2 | C3-C4-C5-N6 108°; C4-C5-N6-C7 -67°; C5-N6-C7-N8 -15° | 0.2 |
| 3 | C3-C4-C5-N6 163°; C4-C5-N6-C7 168°; C5-N6-C7-N8 13° | 4.5 |
| 4 | C3-C4-C5-N6 44°; C4-C5-N6-C7 -99°; C5-N6-C7-N8 16° | 6.8 |
| 5 | C3-C4-C5-N6 30°; C4-C5-N6-C7 -94°; C5-N6-C7-N8 18° | 6.8 |